Calculated geometry (gas phase, Å, at the energy minimum)

16
C5H7ClO3
H -0.3675 -2.2678 -0.6200
H 2.8776 1.3484 1.2763
C -1.9302 0.7286 -1.0392
H -2.0374 -0.7518 0.5852
H -2.6521 1.3896 -0.5792
H 2.7834 -0.3790 1.7410
O 0.6747 -0.8879 0.4116
C -0.2621 -1.1868 -0.6384
C -1.5773 -0.5188 -0.3686
C 1.3370 0.2691 0.2885
H -1.2087 1.1800 -1.7060
H 0.1334 -0.8655 -1.5991
O -2.4669 -0.5260 -1.4811
O 1.2572 1.0163 -0.6498
Cl 1.2177 0.9381 2.8926
C 2.2212 0.5133 1.4862

Structure: O=C(CCl)OC[C@H]1CO1